## Bond dissociation enthalpies, computed (gas phase, 298.15 K, from a machine-learned potential, ±0.5 kcal/mol)

### CCS(=O)(=O)NCCl

bond	radicals formed	bond dissociation enthalpy (kcal/mol)
N-S	CC[S](=O)=O + [NH]CCl	75.3
C-S	ethyl radical, [CH2]C + O=[S](=O)NCCl	76.3
C-Cl	[CH2]NS(=O)(=O)CC + chlorine atom, [Cl]	81.2
C-N	CCS([NH])(=O)=O + [CH2]Cl	88.3
C-C	methyl radical, [CH3] + [CH2]S(=O)(=O)NCCl	93.3
C-H	CCS(=O)(=O)N[CH]Cl + hydrogen atom, [H]	96.7
C-H	C[CH]S(=O)(=O)NCCl + hydrogen atom, [H]	99.9
C-H	[CH2]CS(=O)(=O)NCCl + hydrogen atom, [H]	101.3
N-H	CCS(=O)(=O)[N]CCl + hydrogen atom, [H]	104.7

### CCS(=O)(=O)NCF

bond	radicals formed	bond dissociation enthalpy (kcal/mol)
N-S	CC[S](=O)=O + [NH]CF	75.4
C-S	ethyl radical, [CH2]C + O=[S](=O)NCF	76.6
C-C	methyl radical, [CH3] + [CH2]S(=O)(=O)NCF	93.4
C-N	CCS([NH])(=O)=O + [CH2]F	95.0
C-H	C[CH]S(=O)(=O)NCF + hydrogen atom, [H]	100.3
C-H	CCS(=O)(=O)N[CH]F + hydrogen atom, [H]	100.7
C-H	[CH2]CS(=O)(=O)NCF + hydrogen atom, [H]	101.3
N-H	CCS(=O)(=O)[N]CF + hydrogen atom, [H]	104.9
C-F	[CH2]NS(=O)(=O)CC + fluorine atom, [F]	112.8

### CCS(=O)(=O)NCN(C)C

bond	radicals formed	bond dissociation enthalpy (kcal/mol)
C-S	ethyl radical, [CH2]C + CN(C)CN[S](=O)=O	75.3
N-S	CC[S](=O)=O + CN(C)C[NH]	76.0
C-N	[CH2]NS(=O)(=O)CC + C[N]C	78.4
C-N	CCS(=O)(=O)NC[N]C + methyl radical, [CH3]	81.6
C-N	CCS([NH])(=O)=O + [CH2]N(C)C	83.5
C-H	[CH2]N(C)CNS(=O)(=O)CC + hydrogen atom, [H]	93.2
C-H	CCS(=O)(=O)N[CH]N(C)C + hydrogen atom, [H]	93.3
C-C	methyl radical, [CH3] + [CH2]S(=O)(=O)NCN(C)C	93.7
C-H	C[CH]S(=O)(=O)NCN(C)C + hydrogen atom, [H]	100.6
N-H	CCS(=O)(=O)[N]CN(C)C + hydrogen atom, [H]	101.2
C-H	[CH2]CS(=O)(=O)NCN(C)C + hydrogen atom, [H]	101.7

### CCS(=O)(=O)NCNC(C)=O

bond	radicals formed	bond dissociation enthalpy (kcal/mol)
C-S	ethyl radical, [CH2]C + CC(=O)NCN[S](=O)=O	75.8
N-S	CC[S](=O)=O + CC(=O)NC[NH]	78.0
C-N	CCS([NH])(=O)=O + [CH2]NC(C)=O	87.0
C-C	CCS(=O)(=O)NCN[C]=O + methyl radical, [CH3]	90.4
C-C	methyl radical, [CH3] + [CH2]S(=O)(=O)NCNC(C)=O	93.4
C-H	CCS(=O)(=O)N[CH]NC(C)=O + hydrogen atom, [H]	94.6
C-N	[CH2]NS(=O)(=O)CC + CC([NH])=O	96.0
C-H	[CH2]C(=O)NCNS(=O)(=O)CC + hydrogen atom, [H]	98.4
C-H	C[CH]S(=O)(=O)NCNC(C)=O + hydrogen atom, [H]	100.3
C-N	CCS(=O)(=O)NC[NH] + acetyl radical, C[C]=O	100.5
C-H	[CH2]CS(=O)(=O)NCNC(C)=O + hydrogen atom, [H]	101.5
N-H	CCS(=O)(=O)[N]CNC(C)=O + hydrogen atom, [H]	105.3
N-H	CCS(=O)(=O)NC[N]C(C)=O + hydrogen atom, [H]	110.3